Electron affinities of radicals, calculated (isolated molecules, 298.15 K, from a machine-learned potential, ±0.5 kcal/mol):

| radical | anion | electron affinity (kcal/mol) |
| --- | --- | --- |
| CC(CC[NH])CCC#N | CC(CC[NH-])CCC#N | 29.9 |
| CC(C[CH]C#N)CCN | CC(C[CH-]C#N)CCN | 34.7 |
| CC(CCN)CCC[O] | CC(CCN)CCC[O-] | 53.5 |
| CCC([CH]C(=O)OC)N(C)C | CCC([CH-]C(=O)OC)N(C)C | 41.2 |